Reaction thermochemistry (computed, isolated molecules, 298.15 K, ±3 kJ/mol):

reaction: type, reaction enthalpy (kJ/mol)
O=[N+]([O-])c1cc(CS(=O)(=O)O)ccc1C(F)(F)F + O → O=S(=O)(O)Cc1ccc(C(F)(F)F)cc1 + O[N+](=O)[O-]: reverse of the nitration of the aromatic ring with nitric acid, 87
CS(=O)(=O)O + Cc1ccc(C(F)(F)F)cc1 → O=S(=O)(O)Cc1ccc(C(F)(F)F)cc1 + C: reverse of the exchange of groups with methane, -9
O=S(=O)(O)Cc1ccc(C(F)(F)F)cc1Cl + Cl → O=S(=O)(O)Cc1ccc(C(F)(F)F)cc1 + ClCl: reverse of the chlorination of the aromatic ring, 116
O=S(=O)(O)C(Cl)c1ccc(C(F)(F)F)cc1 + Cl → O=S(=O)(O)Cc1ccc(C(F)(F)F)cc1 + ClCl: reverse of the chlorination of a saturated carbon, 98
NC(C(=O)OCCCl)[N+](=O)[O-] + Cl → CCOC(=O)C(N)[N+](=O)[O-] + ClCl: reverse of the chlorination of a saturated carbon, 109
CCOC(=O)C(N)N + 2 O → CCOC(=O)C(N)[N+](=O)[O-] + 3 [H][H]: reverse of the reduction of the nitro group with hydrogen, 444
CC + COC(=O)C(N)[N+](=O)[O-] → CCOC(=O)C(N)[N+](=O)[O-] + C: reverse of the exchange of groups with methane, -25
CCOC(C)=O + NC[N+](=O)[O-] → CCOC(=O)C(N)[N+](=O)[O-] + C: reverse of the exchange of groups with methane, -6